# Enthalpies of homolysis, calculated (isolated molecules, 298.15 K, ±0.5 kcal/mol)

## CS(=O)(=O)CNC(=O)NCF

bond	radicals formed	enthalpy of homolysis (kcal/mol)
C-F	[CH2]NC(=O)NCS(C)(=O)=O + [F]	110.6
N-H	CS(=O)(=O)C[N]C(=O)NCF + [H]	106.9
N-H	CS(=O)(=O)CNC(=O)[N]CF + [H]	106.6
C-H	[CH2]S(=O)(=O)CNC(=O)NCF + [H]	104.4
C-H	CS(=O)(=O)CNC(=O)N[CH]F + [H]	99.7
C-N	CS(=O)(=O)CNC([NH])=O + [CH2]F	98.2
C-N	CS(=O)(=O)C[NH] + O=[C]NCF	97.7
C-N	CS(=O)(=O)CN[C]=O + [NH]CF	96.5
C-N	[CH2]S(C)(=O)=O + [NH]C(=O)NCF	96.3
C-H	CS(=O)(=O)[CH]NC(=O)NCF + [H]	95.1
C-S	[CH3] + O=C(NCF)NC[S](=O)=O	72.6
C-S	C[S](=O)=O + [CH2]NC(=O)NCF	67.5

## CC(=O)c1ccc(C(N)=O)cc1

bond	radicals formed	enthalpy of homolysis (kcal/mol)
C-H	CC(=O)c1[c]cc(C(N)=O)cc1 + [H]	112.0
N-H	CC(=O)c1ccc(C([NH])=O)cc1 + [H]	110.9
C-H	CC(=O)c1c[c]c(C(N)=O)cc1 + [H]	110.8
C-C	CC(=O)c1cc[c]cc1 + N[C]=O	100.3
C-N	CC(=O)c1ccc([C]=O)cc1 + [NH2]	98.6
C-C	C[C]=O + NC(=O)c1cc[c]cc1	97.7
C-H	[CH2]C(=O)c1ccc(C(N)=O)cc1 + [H]	96.6
C-C	[CH3] + NC(=O)c1ccc([C]=O)cc1	85.5

## O=C(OCO)OC[N+](=O)[O-]

bond	radicals formed	enthalpy of homolysis (kcal/mol)
O-H	[O]COC(=O)OC[N+](=O)[O-] + [H]	107.4
C-O	O=[C]OC[N+](=O)[O-] + [O]CO	104.5
C-O	O=[C]OCO + [O]C[N+](=O)[O-]	101.7
C-O	[CH2]OC(=O)OC[N+](=O)[O-] + [OH]	101.7
C-H	O=C(O[CH][N+](=O)[O-])OCO + [H]	100.5
C-H	O=C(O[CH]O)OC[N+](=O)[O-] + [H]	99.2
C-O	[O]C(=O)OC[N+](=O)[O-] + [CH2]O	96.3
C-O	[O]C(=O)OCO + [CH2][N+](=O)[O-]	88.7
C-N	[CH2]OC(=O)OCO + O=[N+][O-]	58.7

## Nc1cccc(Br)c1

bond	radicals formed	enthalpy of homolysis (kcal/mol)
C-H	Nc1cc[c]c(Br)c1 + [H]	115.1
C-H	Nc1[c]c(Br)ccc1 + [H]	114.5
C-H	Nc1[c]ccc(Br)c1 + [H]	113.8
C-H	Nc1c[c]cc(Br)c1 + [H]	112.6
C-N	[NH2] + Brc1c[c]ccc1	104.5
N-H	[NH]c1cccc(Br)c1 + [H]	91.8
C-Br	Nc1c[c]ccc1 + [Br]	82.2

## CN(C)C1CCCC(C#N)C1

bond	radicals formed	enthalpy of homolysis (kcal/mol)
C-C	CN(C)C1C[CH]CCC1 + [C]#N	121.0
C-H	CN(C)C1CC[CH]C(C#N)C1 + [H]	100.0
C-H	CN(C)C1[CH]C(C#N)CCC1 + [H]	100.0
C-H	CN(C)C1C[CH]CC(C#N)C1 + [H]	99.7
C-H	CN(C)C1[CH]CCC(C#N)C1 + [H]	99.2
C-H	CN(C)[C]1CCCC(C#N)C1 + [H]	92.3
C-H	[CH2]N(C)C1CCCC(C#N)C1 + [H]	91.8
C-H	CN(C)C1CCC[C](C#N)C1 + [H]	90.5
C-N	C[N]C + N#CC1C[CH]CCC1	78.0
C-N	[CH3] + C[N]C1CCCC(C#N)C1	76.9

## O=CC1=NOCC1

bond	radicals formed	enthalpy of homolysis (kcal/mol)
C-C	[CH]=O + [C]1=NOCC1	99.5
C-H	O=CC1=NO[CH]C1 + [H]	94.0
C-H	O=[C]C1=NOCC1 + [H]	93.0
C-H	O=CC1=NOC[CH]1 + [H]	85.3